**Bond strengths, computed (isolated molecules, 298.15 K, some bonds left out, from a machine-learned potential, ±2 kJ/mol)**

O=S(=O)(Nc1ccccc1)c1ccc(CNc2ncsc2Cl)nn1:

bond: radicals formed, bond dissociation enthalpy (kJ/mol)
N-S: O=[S](=O)c1ccc(CNc2ncsc2Cl)nn1 + [NH]c1ccccc1, 280.7
C-N: [NH]S(=O)(=O)c1ccc(CNc2ncsc2Cl)nn1 + [c]1ccccc1, 453.2
C-S: O=[S](=O)Nc1ccccc1 + Clc1scnc1NCc1cc[c]nn1, 344.7
C-C: O=S(=O)(Nc1ccccc1)c1cc[c]nn1 + [CH2]Nc1ncsc1Cl, 408.0
C-N: [CH2]c1ccc(S(=O)(=O)Nc2ccccc2)nn1 + [NH]c1ncsc1Cl, 269.9
C-N: [NH]Cc1ccc(S(=O)(=O)Nc2ccccc2)nn1 + Clc1[c]ncs1, 453.9
C-Cl: O=S(=O)(Nc1ccccc1)c1ccc(CNc2[c]scn2)nn1 + [Cl], 406.5
N-H: O=S(=O)([N]c1ccccc1)c1ccc(CNc2ncsc2Cl)nn1 + [H], 402.9
C-H: O=S(=O)(Nc1[c]cccc1)c1ccc(CNc2ncsc2Cl)nn1 + [H], 478.1
C-H: O=S(=O)(Nc1c[c]ccc1)c1ccc(CNc2ncsc2Cl)nn1 + [H], 473.7
C-H: O=S(=O)(Nc1cc[c]cc1)c1ccc(CNc2ncsc2Cl)nn1 + [H], 474.0
C-H: O=S(=O)(Nc1ccccc1)c1[c]cc(CNc2ncsc2Cl)nn1 + [H], 477.5
C-H: O=S(=O)(Nc1ccccc1)c1c[c]c(CNc2ncsc2Cl)nn1 + [H], 471.8
C-H: O=S(=O)(Nc1ccccc1)c1ccc([CH]Nc2ncsc2Cl)nn1 + [H], 335.1
N-H: O=S(=O)(Nc1ccccc1)c1ccc(C[N]c2ncsc2Cl)nn1 + [H], 377.5
C-H: O=S(=O)(Nc1ccccc1)c1ccc(CNc2n[c]sc2Cl)nn1 + [H], 466.9

CC(=O)OC[N+](=O)[O-]:

C-C: [CH3] + O=[C]OC[N+](=O)[O-], 411.6
C-O: C[C]=O + [O]C[N+](=O)[O-], 415.3
C-O: CC([O])=O + [CH2][N+](=O)[O-], 365.6
C-H: [CH2]C(=O)OC[N+](=O)[O-] + [H], 413.5
C-H: CC(=O)O[CH][N+](=O)[O-] + [H], 416.9
C-N: [CH2]OC(C)=O + O=[N+][O-], 247.0

C=CCCC(O)(O)c1ccc([N+](=O)[O-])cc1:

C-C: [CH]=C + [CH2]CC(O)(O)c1ccc([N+](=O)[O-])cc1, 420.0
C-C: [CH2]C=C + [CH2]C(O)(O)c1ccc([N+](=O)[O-])cc1, 319.8
C-C: [CH2]CC=C + O=[N+]([O-])c1ccc([C](O)O)cc1, 317.6
C-O: C=CCC[C](O)c1ccc([N+](=O)[O-])cc1 + [OH], 362.8
C-C: C=CCC[C](O)O + O=[N+]([O-])c1cc[c]cc1, 425.5
C-H: [CH]=CCCC(O)(O)c1ccc([N+](=O)[O-])cc1 + [H], 462.0
C-H: C=[C]CCC(O)(O)c1ccc([N+](=O)[O-])cc1 + [H], 446.5
C-H: C=C[CH]CC(O)(O)c1ccc([N+](=O)[O-])cc1 + [H], 355.5
C-H: C=CC[CH]C(O)(O)c1ccc([N+](=O)[O-])cc1 + [H], 419.3
O-H: C=CCCC([O])(O)c1ccc([N+](=O)[O-])cc1 + [H], 448.8
C-H: C=CCCC(O)(O)c1[c]cc([N+](=O)[O-])cc1 + [H], 476.9
C-H: C=CCCC(O)(O)c1c[c]c([N+](=O)[O-])cc1 + [H], 478.3

C=CCCC(=N)C(C)C:

C-C: [CH]=C + [CH2]CC(=N)C(C)C, 418.5
C-C: [CH2]C=C + [CH2]C(=N)C(C)C, 271.7
C-C: [CH2]CC=C + CC(C)[C]=N, 364.5
C-C: C=CCC[C]=N + C[CH]C, 355.1
C-C: C=CCCC(=N)[CH]C + [CH3], 324.1
C-H: [CH]=CCCC(=N)C(C)C + [H], 465.8
C-H: C=[C]CCC(=N)C(C)C + [H], 449.3
C-H: C=C[CH]CC(=N)C(C)C + [H], 354.2
C-H: C=CC[CH]C(=N)C(C)C + [H], 372.4
N-H: C=CCCC(=[N])C(C)C + [H], 376.2
C-H: C=CCCC(=N)[C](C)C + [H], 366.4
C-H: [CH2]C(C)C(=N)CCC=C + [H], 425.1

O=C1CC(c2ccccc2)CN1[N+](=O)[O-]:

C-C: O=C1C[CH]CN1[N+](=O)[O-] + [c]1ccccc1, 423.9
C-H: O=C1[CH]C(c2ccccc2)CN1[N+](=O)[O-] + [H], 396.1
C-H: O=C1C[C](c2ccccc2)CN1[N+](=O)[O-] + [H], 358.3
C-H: O=C1CC(c2[c]cccc2)CN1[N+](=O)[O-] + [H], 468.6
C-H: O=C1CC(c2c[c]ccc2)CN1[N+](=O)[O-] + [H], 472.8
C-H: O=C1CC(c2cc[c]cc2)CN1[N+](=O)[O-] + [H], 474.0
C-H: O=C1CC(c2ccccc2)[CH]N1[N+](=O)[O-] + [H], 401.4
N-N: O=C1CC(c2ccccc2)C[N]1 + O=[N+][O-], 194.5

O=CCOC(=O)C(O)CO:

C-C: [CH]=O + [CH2]OC(=O)C(O)CO, 342.6
C-O: [CH2]C=O + [O]C(=O)C(O)CO, 350.3
C-O: [O]CC=O + O=[C]C(O)CO, 429.1
C-C: O=[C]OCC=O + O[CH]CO, 386.1
C-O: O=CCOC(=O)[CH]CO + [OH], 385.4
C-C: O=CCOC(=O)[CH]O + [CH2]O, 314.8
C-O: [CH2]C(O)C(=O)OCC=O + [OH], 408.9
C-H: O=[C]COC(=O)C(O)CO + [H], 377.4
C-H: O=C[CH]OC(=O)C(O)CO + [H], 381.6
C-H: O=CCOC(=O)[C](O)CO + [H], 362.0
O-H: [O]C(CO)C(=O)OCC=O + [H], 462.1
C-H: O=CCOC(=O)C(O)[CH]O + [H], 408.3
O-H: [O]CC(O)C(=O)OCC=O + [H], 453.6